Reaction thermochemistry, computed (gas phase, 298.15 K, ±0.8 kcal/mol)

reaction: type | heat of reaction (kcal/mol)
CC(C=Cc1ccc([Si](C)(C)C)c(S(N)(=O)=O)c1)C1CC(Cl)C1 + hydrogen, [H][H] -> CC(CCc1ccc([Si](C)(C)C)c(S(N)(=O)=O)c1)C1CC(Cl)C1: hydrogenation of the C=C bond | -25.7
CC(C=Cc1ccc([Si](C)(C)C)c(S(N)(=O)=O)c1)C1CC(Cl)C1 + hydrogen bromide, Br -> CC(CC(Br)c1ccc([Si](C)(C)C)c(S(N)(=O)=O)c1)C1CC(Cl)C1: addition of hydrogen bromide to the C=C bond | -14.2
CC(C=Cc1ccc([Si](C)(C)C)c(S(N)(=O)=O)c1)C1CC(Cl)C1 + chlorine, ClCl -> CC(C=Cc1cc(S(N)(=O)=O)c([Si](C)(C)C)cc1Cl)C1CC(Cl)C1 + hydrogen chloride, Cl: chlorination of the aromatic ring | -28.9
CC(C=Cc1ccc([Si](C)(C)C)c(S(N)(=O)=O)c1)C1CC(Cl)C1 + chlorine, ClCl -> CC(C=Cc1ccc([Si](C)(C)C)c(S(N)(=O)=O)c1)C1CC(Cl)C1Cl + hydrogen chloride, Cl: chlorination of a saturated carbon | -32.1
CSc1nnccc1C + nitric acid, O[N+](=O)[O-] -> CSc1nncc([N+](=O)[O-])c1C + water, O: nitration of the aromatic ring with nitric acid | -23.8
CSc1nnccc1C + chlorine, ClCl -> CSc1nnccc1CCl + hydrogen chloride, Cl: chlorination of a saturated carbon | -25.3
CSc1nnccc1C + chlorine, ClCl -> Cc1ccnnc1SCCl + hydrogen chloride, Cl: chlorination of a saturated carbon | -25.2
CSc1nnccc1C + chlorine, ClCl -> CSc1nnc(Cl)cc1C + hydrogen chloride, Cl: chlorination of the aromatic ring | -29.3
CC(=O)Oc1ccc2nc(CN)[nH]c2c1 + chlorine, ClCl -> NCc1nc2ccc(OC(=O)CCl)cc2[nH]1 + hydrogen chloride, Cl: chlorination of a saturated carbon | -22.6
CC(=O)Oc1ccc2nc(CN)[nH]c2c1 + nitric acid, O[N+](=O)[O-] -> CC(=O)Oc1cc([N+](=O)[O-])c2nc(CN)[nH]c2c1 + water, O: nitration of the aromatic ring with nitric acid | -25.9
CC(=O)Oc1ccc2nc(CN)[nH]c2c1 + methane, C -> ethane, CC + NCc1nc2ccc(OC=O)cc2[nH]1: exchange of groups with methane | 10.1
CC(=O)Oc1ccc2nc(CN)[nH]c2c1 + chlorine, ClCl -> CC(=O)Oc1cc2[nH]c(CN)nc2cc1Cl + hydrogen chloride, Cl: chlorination of the aromatic ring | -28.1
Fc1cccc2ccc(C3CC3)cc12 + chlorine, ClCl -> Fc1cccc2ccc(C3CC3)c(Cl)c12 + hydrogen chloride, Cl: chlorination of the aromatic ring | -23.0
Fc1cccc2ccc(C3CC3)cc12 + chlorine, ClCl -> Fc1cc(Cl)cc2ccc(C3CC3)cc12 + hydrogen chloride, Cl: chlorination of the aromatic ring | -28.9
Fc1cccc2ccc(C3CC3)cc12 + chlorine, ClCl -> Fc1cccc2ccc(C3CC3Cl)cc12 + hydrogen chloride, Cl: chlorination of a saturated carbon | -27.6
Fc1cccc2ccc(C3CC3)cc12 + hydrogen, [H][H] -> CCCc1ccc2cccc(F)c2c1: opening of the three-membered ring with hydrogen | -35.7